Computed deprotonation enthalpies of COC(CCC(C)=O)=NCCC(=O)O (gas phase, 298.15 K, ±2 kJ/mol)

ion formed,atom,deprotonation enthalpy (kJ/mol)
COC(CCC(C)=O)=NCCC(=O)[O-],O,1401
COC(C[CH-]C(C)=O)=NCCC(=O)O,C,1455
COC(CCC(C)=O)=NC[CH-]C(=O)O,C,1497